Torsional profiles, computed (gas phase, the rest relaxed at each angle, atoms numbered as in the SMILES, hydrogens last, machine-learned potential, ±0.4 kJ/mol):

**CC[C@@H]1CCC(=O)N1**

C1-C2-C3-C4 angle (degrees)	relative energy (kJ/mol)
0	22
15	18
30	11
45	6
60	4
75	6
90	11
105	18
120	20
135	16
150	9
165	2
180	0
195	2
210	8
225	14
240	16
255	12
270	6
285	1
300	0
315	5
330	13
345	20

**FC[C@@H]1C=CC1**

F1-C2-C3-C4 angle (degrees)	relative energy (kJ/mol)
0	19
15	14
30	7
45	3
60	3
75	9
90	16
105	20
120	19
135	12
150	4
165	0
180	1
195	5
210	11
225	16
240	16
255	10
270	4
285	0
300	1
315	7
330	14
345	19

**Cc1ccc(-c2cc(CCl)n[nH]2)cc1**

C7-C8-C9-Cl10 angle (degrees)	relative energy (kJ/mol)
0	4
15	3
30	2
45	1
60	0
75	0
90	2
105	4
120	7
135	9
150	11
165	13
180	13
195	13
210	11
225	9
240	7
255	4
270	2
285	0
300	0
315	1
330	2
345	3